Reaction enthalpies from bond strengths (computed, gas phase, 298.15 K, bond dissociation enthalpies in kcal/mol, from a machine-learned potential, ±0.5 kcal/mol)

C=CC1CCCCS1 + hydrogen chloride, Cl -> vinyl chloride, C=CCl + C1CCSCC1
Broken: C-C in C=CC1CCCCS1 93.8, Cl-H in hydrogen chloride, Cl 103.0
Formed: C-Cl in vinyl chloride, C=CCl 94.6, C-H in C1CCSCC1 93.3
ΔH = 196.8 - 187.9 = 8.9 kcal/mol